**Bond strengths (computed, isolated molecules, 298.15 K, ±0.03 eV)**

NC(=O)CCCCCC=O

bond	radicals formed	bond dissociation enthalpy (eV)
N-H	[NH]C(=O)CCCCCC=O + hydrogen atom ([H])	4.892
C-N	amino radical ([NH2]) + O=[C]CCCCCC=O	4.354
C-H	NC(=O)C[CH]CCCC=O + hydrogen atom ([H])	4.294
C-H	NC(=O)CCC[CH]CC=O + hydrogen atom ([H])	4.264
C-H	NC(=O)CC[CH]CCC=O + hydrogen atom ([H])	4.257
C-H	NC(=O)[CH]CCCCC=O + hydrogen atom ([H])	4.206
C-C	[CH2]CC(N)=O + [CH2]CCC=O	3.960
C-C	[CH2]CCC(N)=O + [CH2]CC=O	3.953
C-H	NC(=O)CCCCC[C]=O + hydrogen atom ([H])	3.921
C-H	NC(=O)CCCC[CH]C=O + hydrogen atom ([H])	3.905
C-C	N[C]=O + [CH2]CCCCC=O	3.882
C-C	[CH2]C(N)=O + [CH2]CCCC=O	3.834
C-C	[CH2]CCCCC(N)=O + formyl radical ([CH]=O)	3.716
C-C	[CH2]CCCC(N)=O + [CH2]C=O	3.674

ON=CC(CC1CCO1)c1ncns1

bond	radicals formed	bond dissociation enthalpy (eV)
C-H	ON=CC(CC1CCO1)c1n[c]ns1 + hydrogen atom ([H])	4.918
C-H	ON=[C]C(CC1CCO1)c1ncns1 + hydrogen atom ([H])	4.604
C-H	ON=CC(CC1[CH]CO1)c1ncns1 + hydrogen atom ([H])	4.454
C-H	ON=CC([CH]C1CCO1)c1ncns1 + hydrogen atom ([H])	4.412
C-H	ON=CC(CC1C[CH]O1)c1ncns1 + hydrogen atom ([H])	4.147
C-H	ON=CC(C[C]1CCO1)c1ncns1 + hydrogen atom ([H])	4.099
C-C	[CH2]C(C=NO)c1ncns1 + [CH]1CCO1	3.925
C-C	ON=C[CH]CC1CCO1 + [c]1ncns1	3.909
O-H	[O]N=CC(CC1CCO1)c1ncns1 + hydrogen atom ([H])	3.692
C-C	[CH]=NO + [CH](CC1CCO1)c1ncns1	3.619
C-H	ON=C[C](CC1CCO1)c1ncns1 + hydrogen atom ([H])	3.287
C-C	ON=C[CH]c1ncns1 + [CH2]C1CCO1	2.990
N-O	hydroxyl radical ([OH]) + [N]=CC(CC1CCO1)c1ncns1	2.685

COS(=O)(=O)c1cccc(S(C)(=O)=O)c1

bond	radicals formed	bond dissociation enthalpy (eV)
C-H	COS(=O)(=O)c1[c]c(S(C)(=O)=O)ccc1 + hydrogen atom ([H])	5.018
C-H	COS(=O)(=O)c1[c]ccc(S(C)(=O)=O)c1 + hydrogen atom ([H])	5.002
C-H	COS(=O)(=O)c1cc[c]c(S(C)(=O)=O)c1 + hydrogen atom ([H])	4.990
C-H	COS(=O)(=O)c1c[c]cc(S(C)(=O)=O)c1 + hydrogen atom ([H])	4.936
C-H	[CH2]S(=O)(=O)c1cccc(S(=O)(=O)OC)c1 + hydrogen atom ([H])	4.532
C-H	[CH2]OS(=O)(=O)c1cccc(S(C)(=O)=O)c1 + hydrogen atom ([H])	4.377
C-O	methyl radical ([CH3]) + CS(=O)(=O)c1cccc(S([O])(=O)=O)c1	3.821
C-S	CO[S](=O)=O + CS(=O)(=O)c1c[c]ccc1	3.815
C-S	COS(=O)(=O)c1c[c]ccc1 + C[S](=O)=O	3.569
O-S	methoxy radical (C[O]) + CS(=O)(=O)c1cccc([S](=O)=O)c1	3.523
C-S	COS(=O)(=O)c1cccc([S](=O)=O)c1 + methyl radical ([CH3])	3.156

CS(=O)(=O)CNCS

bond	radicals formed	bond dissociation enthalpy (eV)
C-H	[CH2]S(=O)(=O)CNCS + hydrogen atom ([H])	4.533
N-H	CS(=O)(=O)C[N]CS + hydrogen atom ([H])	4.195
C-H	CS(=O)(=O)CN[CH]S + hydrogen atom ([H])	3.965
C-H	CS(=O)(=O)[CH]NCS + hydrogen atom ([H])	3.923
S-H	CS(=O)(=O)CNC[S] + hydrogen atom ([H])	3.776
C-N	[CH2]S(C)(=O)=O + [NH]CS	3.760
C-N	CS(=O)(=O)C[NH] + [CH2]S	3.437
C-S	methyl radical ([CH3]) + O=[S](=O)CNCS	2.972
C-S	[CH2]NCS(C)(=O)=O + sulfanyl radical ([SH])	2.955
C-S	C[S](=O)=O + [CH2]NCS	2.800

O=C(Nc1nnsn1)NC1CNc2cc3ccccc3cc2C1

bond	radicals formed	bond dissociation enthalpy (eV)
C-N	[NH]C(=O)NC1CNc2cc3ccccc3cc2C1 + [c]1nnsn1	5.041
C-H	O=C(Nc1nnsn1)NC1CNc2[c]c3ccccc3cc2C1 + hydrogen atom ([H])	4.940
C-H	O=C(Nc1nnsn1)NC1CNc2cc3cc[c]cc3cc2C1 + hydrogen atom ([H])	4.904
C-H	O=C(Nc1nnsn1)NC1CNc2cc3ccccc3[c]c2C1 + hydrogen atom ([H])	4.901
C-H	O=C(Nc1nnsn1)NC1CNc2cc3[c]cccc3cc2C1 + hydrogen atom ([H])	4.901
C-H	O=C(Nc1nnsn1)NC1CNc2cc3ccc[c]c3cc2C1 + hydrogen atom ([H])	4.896
C-H	O=C(Nc1nnsn1)NC1CNc2cc3c[c]ccc3cc2C1 + hydrogen atom ([H])	4.882
N-H	O=C([N]C1CNc2cc3ccccc3cc2C1)Nc1nnsn1 + hydrogen atom ([H])	4.706
N-H	O=C([N]c1nnsn1)NC1CNc2cc3ccccc3cc2C1 + hydrogen atom ([H])	4.508
C-N	O=[C]Nc1nnsn1 + [NH]C1CNc2cc3ccccc3cc2C1	4.485
C-N	[NH]C(=O)Nc1nnsn1 + [CH]1CNc2cc3ccccc3cc2C1	4.387
C-H	O=C(N[C]1CNc2cc3ccccc3cc2C1)Nc1nnsn1 + hydrogen atom ([H])	4.315
C-N	O=[C]NC1CNc2cc3ccccc3cc2C1 + [NH]c1nnsn1	3.919
C-H	O=C(Nc1nnsn1)NC1[CH]Nc2cc3ccccc3cc2C1 + hydrogen atom ([H])	3.909
C-H	O=C(Nc1nnsn1)NC1[CH]c2cc3ccccc3cc2NC1 + hydrogen atom ([H])	3.781
N-H	O=C(Nc1nnsn1)NC1C[N]c2cc3ccccc3cc2C1 + hydrogen atom ([H])	3.748

COC(=O)c1cccc(NC(=O)CC2CC2)c1

bond	radicals formed	bond dissociation enthalpy (eV)
C-H	COC(=O)c1[c]c(NC(=O)CC2CC2)ccc1 + hydrogen atom ([H])	4.998
C-H	COC(=O)c1[c]ccc(NC(=O)CC2CC2)c1 + hydrogen atom ([H])	4.961
C-H	COC(=O)c1cc[c]c(NC(=O)CC2CC2)c1 + hydrogen atom ([H])	4.920
C-H	COC(=O)c1c[c]cc(NC(=O)CC2CC2)c1 + hydrogen atom ([H])	4.892
C-N	COC(=O)c1c[c]ccc1 + [NH]C(=O)CC1CC1	4.847
C-H	COC(=O)c1cccc(NC(=O)CC2[CH]C2)c1 + hydrogen atom ([H])	4.733
C-C	CO[C]=O + O=C(CC1CC1)Nc1c[c]ccc1	4.690
C-H	COC(=O)c1cccc(NC(=O)C[C]2CC2)c1 + hydrogen atom ([H])	4.608
C-O	methoxy radical (C[O]) + O=[C]c1cccc(NC(=O)CC2CC2)c1	4.369
C-H	[CH2]OC(=O)c1cccc(NC(=O)CC2CC2)c1 + hydrogen atom ([H])	4.299
N-H	COC(=O)c1cccc([N]C(=O)CC2CC2)c1 + hydrogen atom ([H])	4.270
C-C	[CH2]C(=O)Nc1cccc(C(=O)OC)c1 + [CH]1CC1	4.162
C-H	COC(=O)c1cccc(NC(=O)[CH]C2CC2)c1 + hydrogen atom ([H])	3.950
C-O	methyl radical ([CH3]) + [O]C(=O)c1cccc(NC(=O)CC2CC2)c1	3.803
C-C	COC(=O)c1cccc(N[C]=O)c1 + [CH2]C1CC1	3.721
C-N	COC(=O)c1cccc([NH])c1 + O=[C]CC1CC1	3.702

NC(=O)c1ccc(C2CC2)[nH]1

bond	radicals formed	bond dissociation enthalpy (eV)
C-C	NC(=O)c1cc[c][nH]1 + [CH]1CC1	5.219
C-H	NC(=O)c1c[c]c(C2CC2)[nH]1 + hydrogen atom ([H])	5.172
C-H	NC(=O)c1[c]cc(C2CC2)[nH]1 + hydrogen atom ([H])	5.137
C-C	N[C]=O + [c]1ccc(C2CC2)[nH]1	4.890
N-H	[NH]C(=O)c1ccc(C2CC2)[nH]1 + hydrogen atom ([H])	4.778
C-H	NC(=O)c1ccc(C2[CH]C2)[nH]1 + hydrogen atom ([H])	4.701
C-N	amino radical ([NH2]) + O=[C]c1ccc(C2CC2)[nH]1	4.300
C-H	NC(=O)c1ccc([C]2CC2)[nH]1 + hydrogen atom ([H])	4.162
N-H	NC(=O)C1=CC=C(C2CC2)[N]1 + hydrogen atom ([H])	3.838